Deprotonation enthalpies (calculated, gas phase, 298.15 K, ±0.5 kcal/mol)

O=[N+]([O-])C1CCN(C(F)(F)F)CC1

ion formed: atom; deprotonation enthalpy (kcal/mol)
O=[N+]([O-])[C-]1CCN(C(F)(F)F)CC1: C; 348.7

O=[N+]([O-])C1CCN(Cl)CC1

O=[N+]([O-])[C-]1CCN(Cl)CC1: C; 349.5